Tree of single atoms of O and P, P6O6, computed:

Start (Å):
O 0.14 0.07 -0.16
P 0.02 1.57 -0.04
O 0.02 3.27 0.04
P 0.07 5.09 -0.01
O 0.07 6.60 0.00
P 0.00 8.33 -0.04
O -3.49 3.57 -0.06
P -1.72 2.92 -0.03
O 1.77 2.97 -0.00
P 3.65 3.63 -0.05
O -2.38 6.73 -0.01
P 2.36 6.64 0.02

Relaxed: P6O6
Energy released: 601 kcal/mol, ±2%